# Effects of one substituent, computed (gas phase, 298.15 K, from a machine-learned potential, ±0.5 kcal/mol)

## Addition of hydrogen cyanide to the carbonyl group with C#N

| substituent | molecule | product | reaction enthalpy (kcal/mol) |
| --- | --- | --- | --- |
| dihydroxyboryl | O=CB(O)O | N#CC(O)B(O)O | -18.6 |
| trifluoromethyl | O=CC(F)(F)F | N#CC(O)C(F)(F)F | -16.7 |
| formyl | O=CC=O | N#CC(O)C=O | -16.2 |
| aminomethyl | NCC=O | N#CC(O)CN | -15.9 |
| allyl | C=CCC=O | C=CCC(O)C#N | -15.1 |
| benzyl | O=CCc1ccccc1 | N#CC(O)Cc1ccccc1 | -14.9 |
| carbamoyl | NC(=O)C=O | N#CC(O)C(N)=O | -14.8 |
| propargyl | C#CCC=O | C#CCC(O)C#N | -14.3 |
| cyano | N#CC=O | N#CC(O)C#N | -11.9 |
| propynyl | CC#CC=O | CC#CC(O)C#N | -10.4 |
| vinyl | C=CC=O | C=CC(O)C#N | -9.8 |
| isopropenyl | C=C(C)C=O | C=C(C)C(O)C#N | -8.9 |

## Bond dissociation enthalpy

| substituent | molecule | product | bond dissociation enthalpy (kcal/mol) |
| --- | --- | --- | --- |
| hydroxymethyl | OCCCCBr | OCC[CH]CBr + [H] | 95.3 |
| methylsulfinyl | CS(=O)CCCBr | CS(=O)C[CH]CBr + [H] | 95.4 |
| 2-oxopropyl | CC(=O)CCCCBr | CC(=O)CC[CH]CBr + [H] | 95.6 |
| cyclopropyl | BrCCCC1CC1 | BrC[CH]CC1CC1 + [H] | 95.9 |
| methyl | CCCCBr | CC[CH]CBr + [H] | 96.0 |
| isopropenyl | C=C(C)CCCBr | C=C(C)C[CH]CBr + [H] | 96.0 |
| 4-methoxyphenyl | COc1ccc(CCCBr)cc1 | COc1ccc(C[CH]CBr)cc1 + [H] | 96.3 |
| methoxycarbonyl | COC(=O)CCCBr | COC(=O)C[CH]CBr + [H] | 97.5 |
| methoxy | COCCCBr | COC[CH]CBr + [H] | 97.5 |
| carbamoyl | NC(=O)CCCBr | NC(=O)C[CH]CBr + [H] | 97.8 |
| acetoxy | CC(=O)OCCCBr | CC(=O)OC[CH]CBr + [H] | 97.9 |
| trifluoromethoxy | FC(F)(F)OCCCBr | FC(F)(F)OC[CH]CBr + [H] | 98.4 |

## Proton affinity

| substituent | molecule | product | proton affinity (kcal/mol) |
| --- | --- | --- | --- |
| bromo | C#CCNC(=O)C(N)Br | C#CCNC(=[OH+])C(N)Br | 210.2 |
| trifluoromethyl | C#CCNC(=O)C(N)C(F)(F)F | C#CCNC(=[OH+])C(N)C(F)(F)F | 211.9 |
| hydroxy | C#CCNC(=O)C(N)O | C#CCNC(=[OH+])C(N)O | 214.2 |
| acetyl | C#CCNC(=O)C(N)C(C)=O | C#CCNC(=[OH+])C(N)C(C)=O | 216.5 |
| acetoxy | C#CCNC(=O)C(N)OC(C)=O | C#CCNC(=[OH+])C(N)OC(C)=O | 218.1 |
| methoxy | C#CCNC(=O)C(N)OC | C#CCNC(=[OH+])C(N)OC | 219.7 |
| amino | C#CCNC(=O)C(N)N | C#CCNC(=[OH+])C(N)N | 219.8 |
| methyl | C#CCNC(=O)C(C)N | C#CCNC(=[OH+])C(C)N | 219.8 |
| methoxycarbonyl | C#CCNC(=O)C(N)C(=O)OC | C#CCNC(=[OH+])C(N)C(=O)OC | 220.5 |
| vinyl | C#CCNC(=O)C(N)C=C | C#CCNC(=[OH+])C(N)C=C | 220.7 |
| tert-butyl | C#CCNC(=O)C(N)C(C)(C)C | C#CCNC(=[OH+])C(N)C(C)(C)C | 222.8 |
| aminomethyl | C#CCNC(=O)C(N)CN | C#CCNC(=[OH+])C(N)CN | 228.4 |